## Calculated geometry (gas phase, Å, at the energy minimum)

### FC(F)(F)O[C@@H]1CN1, C3H4F3NO

Rotational constants (GHz): 4.409, 1.379, 1.335

12
FC(F)(F)O[C@@H]1CN1 C3H4F3NO
H 1.060 -0.134 1.083
C -0.274 -1.648 -0.678
F -1.554 -1.371 -0.415
C 0.547 0.315 0.244
H 1.451 2.096 0.540
F 0.173 -2.390 0.342
O 0.466 -0.546 -0.872
H -0.698 1.648 1.466
F -0.224 -2.376 -1.776
N 0.834 1.663 -0.135
C -0.483 1.343 0.452
H -1.299 1.401 -0.251

### CC(=O)Nc1cc2cnnnc2cc1/C=N/c1nnns1, C11H8N8OS

Rotational constants (GHz): 0.481, 0.150, 0.115

29
CC(=O)Nc1cc2cnnnc2cc1/C=N/c1nnns1 C11H8N8OS
C -1.607 1.798 3.612
N 1.282 -3.782 -1.905
H -1.518 2.878 3.601
C -0.907 -1.230 1.683
N -2.312 -0.092 4.758
C 0.749 2.412 -1.184
H -0.126 -2.784 -0.149
C -1.329 -0.353 2.694
H 0.548 2.520 -3.299
H 2.010 1.671 -2.783
C 1.352 2.510 -2.563
N 0.474 1.114 -0.804
N -1.915 -0.870 3.819
H 0.720 0.376 -1.453
H -0.400 2.603 1.252
C -1.141 1.019 2.525
N 0.624 -1.496 -1.574
C -0.315 -0.740 0.535
C 0.971 -2.589 -2.355
O 0.512 3.384 -0.500
H -1.054 -2.293 1.820
C -0.125 0.680 0.368
C -0.540 1.541 1.367
N -2.163 1.275 4.672
S 1.092 -2.503 -4.048
H 1.900 3.443 -2.637
C 0.076 -1.752 -0.437
N 1.596 -4.617 -2.918
N 1.546 -4.120 -4.097

### CC(=O)Nc1cc2cnnnc2cc1/C=N\c1nnns1, C11H8N8OS

Rotational constants (GHz): 0.358, 0.231, 0.164

29
CC(=O)Nc1cc2cnnnc2cc1/C=N\c1nnns1 C11H8N8OS
N -2.353 1.494 -0.664
H -1.202 1.122 1.029
C 0.798 0.718 -0.651
C 1.495 -1.962 -0.506
C -0.583 0.150 2.723
C 1.544 0.166 -1.665
H -1.153 1.704 4.048
H 1.669 -4.004 0.233
N -0.464 0.539 1.406
C -1.638 0.905 3.490
H 0.420 -2.003 1.371
C 1.889 -1.197 -1.606
C 1.917 -3.310 -0.562
N -3.496 1.129 -2.543
H 1.897 0.758 -2.499
C -1.566 2.100 -1.522
O 0.124 -0.693 3.233
H -2.397 1.340 2.843
N -3.432 0.956 -1.285
H 1.394 2.815 -0.343
C 0.724 -1.403 0.528
S -2.177 2.023 -3.105
C 0.573 2.192 -0.688
N 2.615 -3.795 -1.555
N 2.626 -1.736 -2.627
H -2.100 0.227 4.200
N 2.969 -2.973 -2.597
N -0.446 2.815 -1.135
C 0.354 -0.077 0.450

### CC[C@@H]1CSCO[C@@H]2CCCC[C@@H]12, C11H20OS

Rotational constants (GHz): 0.826, 0.625, 0.393

33
CC[C@@H]1CSCO[C@@H]2CCCC[C@@H]12 C11H20OS
H -0.059 0.204 1.371
H -2.109 -3.306 -0.195
H 2.401 0.661 1.967
C -1.469 1.986 0.179
C 2.938 -0.995 0.708
H -0.620 -3.494 -1.156
C -2.161 -0.210 -0.761
S -1.833 -1.592 -1.879
H 1.751 0.795 -1.010
C 1.479 0.923 0.044
H -3.154 2.461 -1.124
C -1.259 -2.782 -0.625
C 0.202 0.114 0.308
H -2.559 -0.604 0.175
H 0.765 -1.532 -0.970
H -1.639 3.234 -1.580
H -2.087 1.691 1.033
C 2.648 0.484 0.916
H 3.742 -1.331 1.365
C 1.682 -1.819 0.956
H 3.280 -1.154 -0.319
C 0.520 -1.366 0.085
H -2.954 0.359 -1.243
H -2.553 3.822 -0.194
H -0.565 0.983 -1.496
C -0.962 0.710 -0.511
H 1.374 -1.723 2.001
C -2.250 2.925 -0.731
H 3.530 1.085 0.690
H 1.285 1.987 0.185
H 1.862 -2.879 0.771
O -0.603 -2.172 0.445
H -0.622 2.533 0.595

### CC[C@@H]1CSCO[C@@H]2CCCC[C@H]12, C11H20OS

Rotational constants (GHz): 0.795, 0.711, 0.425

33
CC[C@@H]1CSCO[C@@H]2CCCC[C@H]12 C11H20OS
H -0.691 -2.475 -1.708
H 3.440 1.246 -1.380
H 1.895 -0.502 -2.168
C -1.529 -2.720 -1.056
H 3.063 1.047 1.094
H -2.261 -3.263 -1.651
O 0.523 1.697 1.111
H -1.161 -3.394 -0.281
H -2.462 -0.783 -1.222
C 1.494 0.492 -1.944
H 1.059 -0.133 1.916
C -0.031 1.989 2.356
C 1.036 0.368 0.944
C 2.430 1.202 -0.972
H 0.697 1.901 3.169
H -0.358 1.322 -1.218
C 2.444 0.500 0.382
S -1.419 0.898 2.820
H 1.450 1.035 -2.889
H -1.060 -1.452 1.391
H -0.378 3.017 2.290
H -0.538 -0.202 -2.073
C -1.242 -0.754 0.566
C -2.150 -1.475 -0.437
H 0.644 -1.360 -0.200
C -1.999 0.434 1.170
C 0.134 -0.405 -0.025
H -1.980 1.308 0.520
H 2.870 -0.502 0.278
H 2.093 2.231 -0.831
H -3.062 -1.762 0.093
C 0.090 0.337 -1.363
H -3.043 0.157 1.317

### CC[C@@H]1CSCO[C@H]2CCCC[C@@H]12, C11H20OS

Rotational constants (GHz): 1.088, 0.561, 0.439

33
CC[C@@H]1CSCO[C@H]2CCCC[C@@H]12 C11H20OS
H 1.153 -0.597 3.117
C 0.788 0.662 0.659
H -1.719 2.142 2.189
H 2.220 -2.358 0.868
H 0.440 -0.257 -2.847
C -2.018 0.368 -0.482
S -1.808 2.150 -0.229
H 2.872 0.191 0.724
H 2.831 -1.051 2.863
H -1.172 -1.327 -1.405
H 2.332 1.258 2.018
C 0.164 -1.753 0.762
C -0.352 0.357 -2.410
H 0.095 1.323 -2.167
C 1.892 -0.836 2.351
O -0.237 0.949 1.620
H 1.237 -0.796 -0.806
C -1.457 0.555 -3.438
H -2.277 -0.089 0.472
H -2.198 1.279 -3.100
H -1.049 0.924 -4.378
H -1.973 -0.385 -3.644
C -0.977 2.108 1.396
H -0.360 3.011 1.432
H -0.661 -1.540 1.446
H -0.122 -2.625 0.170
C 2.064 0.374 1.438
C -0.811 -0.330 -1.122
H 0.928 1.533 0.014
C 1.428 -2.056 1.561
H -2.885 0.274 -1.134
C 0.374 -0.559 -0.171
H 1.258 -2.898 2.233